# Conformers (calculated, gas phase, atoms numbered as in the SMILES, hydrogens last, ±0.1 kcal/mol)

## CC(=O)c1ccc(Cl)o1

{"conformer": "1", "shape": "C1-C2-C4-C5 180°", "relative_energy_kcal_per_mol": 0.00}
{"conformer": "2", "shape": "C1-C2-C4-C5 0°", "relative_energy_kcal_per_mol": 1.39}

## CC(=O)c1ccc(F)o1

{"conformer": "1", "shape": "C1-C2-C4-C5 -180°", "relative_energy_kcal_per_mol": 0.00}
{"conformer": "2", "shape": "C1-C2-C4-C5 0°", "relative_energy_kcal_per_mol": 1.14}